**Calculated geometry and vibrations (isolated molecules, Å, at the energy minimum)**

O=C1C[C@@H](c2ccccc2)CCN1CO, C12H15NO2

Harmonic vibrations (cm^-1): 29, 49, 68, 114, 120, 166, 228, 236, 321, 335, 360, 397, 410, 469, 490, 518, 539, 563, 618, 627, 662, 711, 721, 736, 760, 813, 859, 897, 912, 934, 960, 987, 989, 1006, 1018, 1025, 1050, 1067, 1082, 1108, 1117, 1131, 1173, 1183, 1202, 1210, 1214, 1234, 1256, 1308, 1325, 1330, 1352, 1366, 1378, 1389, 1398, 1410, 1441, 1467, 1486, 1488, 1491, 1508, 1534, 1536, 1632, 1654, 1703, 3022, 3036, 3043, 3054, 3073, 3084, 3098, 3120, 3140, 3162, 3182, 3190, 3198, 3209, 3781
Zero-point energy: 160.5 kcal/mol
Entropy at 298.15 K (vibrations below 60 cm^-1 counted as 60): 471.2 J/(mol K)
Rotational constants (GHz): 1.030, 0.440, 0.393

30
C12H15NO2
H 0.299 -0.595 -4.511
C -1.012 1.434 0.599
C 1.657 0.403 1.165
C 0.778 0.106 -2.544
H -0.476 -2.813 -3.719
N -0.691 0.734 1.841
H 0.425 -1.695 0.304
C 1.293 0.907 -0.228
H 1.117 1.073 -2.896
C 0.228 1.995 -0.065
O -2.221 -0.999 2.406
C 0.474 0.060 2.043
H -2.640 0.967 2.476
H 2.295 -0.477 1.134
H -1.490 0.410 3.718
H 2.210 1.184 1.692
H -0.051 2.409 -1.034
C -0.071 -2.375 -1.658
C 0.396 -1.432 -0.745
C -1.799 0.311 2.679
C 0.822 -0.176 -1.175
H -1.527 0.749 -0.081
H 0.635 2.807 0.542
O 0.572 -0.774 2.937
C 0.318 -0.833 -3.456
H -0.401 -3.341 -1.301
H -1.505 -1.563 2.717
H -1.702 2.241 0.844
H 2.183 1.362 -0.669
C -0.114 -2.080 -3.013

O=C1CCCCN1Cl, C5H8ClNO

Harmonic vibrations (cm^-1): 90, 122, 202, 262, 323, 345, 452, 495, 550, 633, 675, 833, 862, 902, 943, 986, 1031, 1088, 1118, 1177, 1182, 1208, 1286, 1301, 1324, 1364, 1378, 1396, 1429, 1474, 1494, 1505, 1531, 1760, 3020, 3038, 3048, 3051, 3096, 3102, 3108, 3126
Zero-point energy: 81.9 kcal/mol
Entropy at 298.15 K (vibrations below 60 cm^-1 counted as 60): 360.9 J/(mol K)
Rotational constants (GHz): 2.841, 1.477, 1.014

16
C5H8ClNO
C 0.157 -0.829 -1.081
N -0.385 0.818 1.157
C -0.754 -0.510 1.287
H 0.806 -1.804 0.728
C -0.125 -1.452 0.278
H -0.793 -2.307 0.214
H 1.848 0.290 -0.366
C 0.062 1.444 -0.087
H 1.149 0.943 -1.845
H -0.783 -0.634 -1.603
Cl -1.187 1.899 2.198
H 0.630 2.331 0.184
O -1.456 -0.906 2.189
C 0.909 0.476 -0.890
H 0.727 -1.524 -1.696
H -0.808 1.765 -0.668

O=C1CCCCN1O, C5H9NO2

Harmonic vibrations (cm^-1): 95, 143, 239, 319, 360, 393, 468, 509, 536, 607, 674, 720, 838, 888, 937, 952, 987, 1084, 1120, 1128, 1190, 1209, 1226, 1278, 1298, 1346, 1370, 1389, 1394, 1444, 1477, 1495, 1504, 1528, 1574, 1698, 3023, 3038, 3050, 3054, 3098, 3100, 3107, 3124, 3540
Zero-point energy: 90.9 kcal/mol
Entropy at 298.15 K (vibrations below 60 cm^-1 counted as 60): 350.9 J/(mol K)
Rotational constants (GHz): 3.178, 2.113, 1.341

17
C5H9NO2
O 0.529 0.167 -2.574
H -0.742 1.178 1.462
H 1.474 -0.867 1.000
C -0.363 0.155 1.438
H -2.248 -0.528 0.614
H 1.056 1.866 -0.300
O -1.676 -0.877 -1.843
C 1.253 0.793 -0.351
H -0.492 -0.268 2.433
H 2.255 0.669 -0.756
C -1.180 -0.663 0.454
C 0.303 0.210 -1.366
H 1.706 0.701 1.754
N -0.883 -0.233 -0.894
H -0.956 -1.730 0.548
H -1.139 -0.733 -2.648
C 1.102 0.160 1.027